## Vibrations (calculated, isolated molecules, harmonic)

### CN[C@@H]1CCC[C@H](S(=O)(=O)Nc2cocc2NN)N1, C10H19N5O3S

Vibrational wavenumbers, cm⁻¹: 26, 44, 64, 88, 98, 112, 123, 152, 157, 188, 232, 234, 249, 266, 270, 287, 306, 349, 371, 403, 411, 440, 446, 494, 507, 522, 538, 544, 560, 608, 633, 657, 674, 738, 780, 800, 823, 831, 846, 861, 879, 884, 909, 915, 926, 976, 983, 988, 1036, 1074, 1078, 1095, 1134, 1136, 1156, 1163, 1183, 1192, 1197, 1204, 1229, 1231, 1241, 1252, 1287, 1303, 1322, 1326, 1346, 1352, 1367, 1377, 1382, 1386, 1407, 1408, 1442, 1460, 1469, 1491, 1495, 1500, 1504, 1508, 1514, 1530, 1601, 1665, 1676, 2934, 2975, 3027, 3031, 3040, 3060, 3088, 3091, 3096, 3110, 3135, 3283, 3293, 3408, 3464, 3511, 3518, 3561, 3586
Zero-point energy: 838 kJ/mol
Entropy at 298.15 K (vibrations below 60 cm^-1 counted as 60): 572.4 J/(mol K)
Rotational constants (GHz): 0.508, 0.271, 0.212

### CN[C@@H]1CCC[C@@H]([N+](=O)[O-])N1, C6H13N3O2

Vibrational wavenumbers, cm⁻¹: 31, 80, 103, 129, 204, 228, 270, 324, 366, 371, 435, 466, 511, 527, 565, 593, 738, 775, 802, 838, 857, 881, 923, 948, 980, 1047, 1075, 1090, 1109, 1148, 1164, 1190, 1215, 1231, 1266, 1299, 1328, 1336, 1362, 1377, 1392, 1396, 1402, 1426, 1464, 1479, 1491, 1494, 1501, 1507, 1533, 1540, 1603, 2981, 2996, 3030, 3037, 3065, 3083, 3090, 3096, 3109, 3130, 3141, 3521, 3556
Zero-point energy: 546 kJ/mol
Entropy at 298.15 K (vibrations below 60 cm^-1 counted as 60): 423.3 J/(mol K)
Rotational constants (GHz): 1.667, 0.896, 0.674

### CNC1CCCC1, C6H13N

Vibrational wavenumbers, cm⁻¹: 66, 99, 160, 240, 285, 382, 432, 645, 677, 782, 817, 838, 866, 905, 922, 962, 1000, 1028, 1072, 1072, 1136, 1148, 1170, 1204, 1221, 1250, 1266, 1320, 1321, 1323, 1356, 1362, 1392, 1459, 1480, 1485, 1495, 1501, 1506, 1521, 1527, 2956, 2967, 3043, 3050, 3064, 3075, 3082, 3086, 3101, 3109, 3125, 3127, 3522
Zero-point energy: 490 kJ/mol
Entropy at 298.15 K (vibrations below 60 cm^-1 counted as 60): 356.8 J/(mol K)
Rotational constants (GHz): 4.568, 1.996, 1.758

### CN[C@@H]1CCC[C@H]1C(=O)OC, C8H15NO2

Vibrational wavenumbers, cm⁻¹: 36, 47, 81, 132, 160, 175, 199, 231, 256, 271, 332, 381, 433, 468, 539, 627, 674, 758, 826, 841, 878, 918, 937, 948, 972, 1012, 1039, 1068, 1081, 1125, 1136, 1171, 1172, 1186, 1204, 1217, 1226, 1235, 1269, 1271, 1315, 1339, 1348, 1359, 1392, 1396, 1460, 1478, 1492, 1495, 1496, 1498, 1506, 1510, 1515, 1528, 1796, 2907, 2966, 3040, 3047, 3063, 3065, 3078, 3082, 3104, 3110, 3128, 3130, 3147, 3178, 3518
Zero-point energy: 604 kJ/mol
Entropy at 298.15 K (vibrations below 60 cm^-1 counted as 60): 447.2 J/(mol K)
Rotational constants (GHz): 1.395, 0.908, 0.600

### CN[C@@H]1CCC[C@@H]1[C@@H](COC(F)(F)F)c1ncn[nH]1, C11H17F3N4O

Vibrational wavenumbers, cm⁻¹: 18, 36, 44, 52, 76, 92, 103, 112, 129, 165, 174, 193, 234, 252, 271, 309, 328, 335, 431, 440, 456, 515, 564, 606, 624, 648, 662, 682, 714, 737, 759, 778, 815, 829, 845, 889, 902, 913, 917, 963, 977, 996, 1005, 1024, 1036, 1048, 1070, 1104, 1107, 1116, 1130, 1148, 1168, 1180, 1186, 1208, 1212, 1220, 1253, 1256, 1269, 1281, 1298, 1302, 1306, 1315, 1321, 1334, 1346, 1356, 1380, 1388, 1401, 1427, 1447, 1461, 1486, 1494, 1501, 1508, 1511, 1515, 1524, 1532, 1587, 3011, 3029, 3032, 3051, 3056, 3062, 3069, 3076, 3081, 3096, 3110, 3119, 3123, 3130, 3272, 3507, 3549
Zero-point energy: 776 kJ/mol
Entropy at 298.15 K (vibrations below 60 cm^-1 counted as 60): 573.8 J/(mol K)
Rotational constants (GHz): 0.503, 0.265, 0.190